**Proton affinities, calculated (gas phase, 298.15 K, from a machine-learned potential, ±0.6 kcal/mol)**

**CC(=O)C1CCCC(C(C)C)N1**

| ion formed | atom | proton affinity (kcal/mol) |
| --- | --- | --- |
| CC(=O)C1CCCC(C(C)C)[NH2+]1 | N | 233.0 |

**CC(=O)NCC(=O)NCC(C)(C)C**

| ion formed | atom | proton affinity (kcal/mol) |
| --- | --- | --- |
| CC(=O)NCC(=[OH+])NCC(C)(C)C | O | 224.6 |